## Isomers of C13H23N5O, computed (gas phase, 298.15 K, ±0.013 eV)

isomer	ΔH relative to the lowest isomer listed (eV)
c1nnnn1CO[C@@H]1C[C@@H]2CCCCC[C@H]2CCN1	0.000
c1nnnn1CO[C@@H]1C[C@H]2CCCCC[C@H]2CCN1	0.025
c1nnnn1CO[C@@H]1C[C@H]2CCCCC[C@@H]2CCN1	0.029
c1nnnn1CO[C@@H]1C[C@@H]2CCCCC[C@@H]2CCN1	0.036